Dissociation curves of O=C(CO)CBr and Cl (hydrogen chloride), O···Cl, computed (isolated molecules, molecules kept rigid in the shapes that they have in contact, zero with the same shapes far apart, ±0.4 kJ/mol)

distance (Å)  energy (kJ/mol)
2.70          -8
2.90          -24
3.10          -28
3.30          -26
3.50          -22
3.80          -16
4.10          -12
4.60          -7
5.10          -4
6.10          -2
7.10          -1
9.10          0